Tautomers, computed (gas phase, 298.15 K, from a machine-learned potential, ±0.4 kcal/mol):

tautomer A,tautomer B,ΔH (A to B) (kcal/mol),ΔG (A to B) (kcal/mol)
N#Cc1cccc(S)n1,N#Cc1cccc(=S)[nH]1,4.2,4.4